**Tautomers (calculated, isolated molecules, 298.15 K, machine-learned potential, ±0.6 kcal/mol)**

tautomer A,tautomer B,ΔH (A to B) (kcal/mol),ΔG (A to B) (kcal/mol),B at equilibrium (%)
O=C1CCCCN1Cc1ccccc1,OC1=CCCCN1Cc1ccccc1,24.6,24.7,<1
C#Cc1ccc2nc(F)[nH]c2c1,C#Cc1ccc2[nH]c(F)nc2c1,0.2,0.2,44
COC(=O)c1ccccc1O,COC(=O)C1=CC=CCC1=O,28.2,26.8,<1
COC(=O)c1ccccc1O,COC(=O)C1C=CC=CC1=O,29.8,28.4,<1
CC(=O)NC1CC(=O)N(C(=O)O)C1,C=C(O)NC1CC(=O)N(C(=O)O)C1,24.7,25.6,<1
CC(=O)NC1CC(=O)N(C(=O)O)C1,C=C(O)NC1C=C(O)N(C(=O)O)C1,43.2,43.9,<1
CC(=O)NC1CC(=O)N(C(=O)O)C1,CC(O)=NC1C=C(O)N(C(=O)O)C1,32.4,32.9,<1
CC(=O)NC1CC(=O)N(C(=O)O)C1,CC(=O)NC1C=C(O)N(C(=O)O)C1,18.4,18.2,<1
CC(=O)Oc1ccc2cccc(Cl)c2c1,C=C(O)Oc1ccc2cccc(Cl)c2c1,24.5,25.0,<1
CS(=O)(=O)CC(=O)OCF,CS(=O)(=O)C=C(O)OCF,14.1,14.8,<1